Dissociation curves (calculated, gas phase, molecules kept rigid in the shapes that they have in contact, zero with the same shapes far apart, ±0.1 kcal/mol)

O=C=O (carbon dioxide) and O=S=O (sulfur dioxide), O···S

{"distance_angstrom": 2.84, "interaction_energy_kcal_per_mol": -0.4}
{"distance_angstrom": 3.04, "interaction_energy_kcal_per_mol": -1.7}
{"distance_angstrom": 3.24, "interaction_energy_kcal_per_mol": -2.0}
{"distance_angstrom": 3.44, "interaction_energy_kcal_per_mol": -1.8}
{"distance_angstrom": 3.64, "interaction_energy_kcal_per_mol": -1.5}
{"distance_angstrom": 3.94, "interaction_energy_kcal_per_mol": -1.1}
{"distance_angstrom": 4.24, "interaction_energy_kcal_per_mol": -0.8}
{"distance_angstrom": 4.74, "interaction_energy_kcal_per_mol": -0.4}
{"distance_angstrom": 5.24, "interaction_energy_kcal_per_mol": -0.2}
{"distance_angstrom": 6.24, "interaction_energy_kcal_per_mol": -0.1}
{"distance_angstrom": 7.24, "interaction_energy_kcal_per_mol": -0.1}
{"distance_angstrom": 9.24, "interaction_energy_kcal_per_mol": 0.0}

Br[C@@H]1CS1 and F (hydrogen fluoride), S···H

{"distance_angstrom": 1.81, "interaction_energy_kcal_per_mol": -1.8}
{"distance_angstrom": 2.01, "interaction_energy_kcal_per_mol": -5.8}
{"distance_angstrom": 2.21, "interaction_energy_kcal_per_mol": -6.7}
{"distance_angstrom": 2.41, "interaction_energy_kcal_per_mol": -6.2}
{"distance_angstrom": 2.61, "interaction_energy_kcal_per_mol": -5.3}
{"distance_angstrom": 2.91, "interaction_energy_kcal_per_mol": -3.8}
{"distance_angstrom": 3.21, "interaction_energy_kcal_per_mol": -2.6}
{"distance_angstrom": 3.71, "interaction_energy_kcal_per_mol": -1.3}
{"distance_angstrom": 4.21, "interaction_energy_kcal_per_mol": -0.7}
{"distance_angstrom": 5.21, "interaction_energy_kcal_per_mol": -0.2}
{"distance_angstrom": 6.21, "interaction_energy_kcal_per_mol": 0.0}
{"distance_angstrom": 8.21, "interaction_energy_kcal_per_mol": 0.0}

C=CC=O (acrolein) and CC(C)C (isobutane), C···C

{"distance_angstrom": 3.24, "interaction_energy_kcal_per_mol": -0.8}
{"distance_angstrom": 3.44, "interaction_energy_kcal_per_mol": -1.8}
{"distance_angstrom": 3.64, "interaction_energy_kcal_per_mol": -2.0}
{"distance_angstrom": 3.84, "interaction_energy_kcal_per_mol": -1.8}
{"distance_angstrom": 4.04, "interaction_energy_kcal_per_mol": -1.6}
{"distance_angstrom": 4.34, "interaction_energy_kcal_per_mol": -1.2}
{"distance_angstrom": 4.64, "interaction_energy_kcal_per_mol": -0.9}
{"distance_angstrom": 5.14, "interaction_energy_kcal_per_mol": -0.5}
{"distance_angstrom": 5.64, "interaction_energy_kcal_per_mol": -0.3}
{"distance_angstrom": 6.64, "interaction_energy_kcal_per_mol": -0.1}
{"distance_angstrom": 7.64, "interaction_energy_kcal_per_mol": -0.1}
{"distance_angstrom": 9.64, "interaction_energy_kcal_per_mol": 0.0}

ClC(Cl)Cl (chloroform) and O=C=O (carbon dioxide), Cl···C

{"distance_angstrom": 3.04, "interaction_energy_kcal_per_mol": -1.0}
{"distance_angstrom": 3.24, "interaction_energy_kcal_per_mol": -2.4}
{"distance_angstrom": 3.44, "interaction_energy_kcal_per_mol": -2.7}
{"distance_angstrom": 3.64, "interaction_energy_kcal_per_mol": -2.5}
{"distance_angstrom": 3.84, "interaction_energy_kcal_per_mol": -2.2}
{"distance_angstrom": 4.14, "interaction_energy_kcal_per_mol": -1.6}
{"distance_angstrom": 4.44, "interaction_energy_kcal_per_mol": -1.2}
{"distance_angstrom": 4.94, "interaction_energy_kcal_per_mol": -0.7}
{"distance_angstrom": 5.44, "interaction_energy_kcal_per_mol": -0.4}
{"distance_angstrom": 6.44, "interaction_energy_kcal_per_mol": -0.1}
{"distance_angstrom": 7.44, "interaction_energy_kcal_per_mol": -0.1}
{"distance_angstrom": 9.44, "interaction_energy_kcal_per_mol": 0.0}

C=C(C)O and C=O (formaldehyde), H···O

{"distance_angstrom": 1.52, "interaction_energy_kcal_per_mol": -1.1}
{"distance_angstrom": 1.72, "interaction_energy_kcal_per_mol": -5.2}
{"distance_angstrom": 1.92, "interaction_energy_kcal_per_mol": -6.1}
{"distance_angstrom": 2.12, "interaction_energy_kcal_per_mol": -5.7}
{"distance_angstrom": 2.32, "interaction_energy_kcal_per_mol": -4.9}
{"distance_angstrom": 2.62, "interaction_energy_kcal_per_mol": -3.6}
{"distance_angstrom": 2.92, "interaction_energy_kcal_per_mol": -2.6}
{"distance_angstrom": 3.42, "interaction_energy_kcal_per_mol": -1.5}
{"distance_angstrom": 3.92, "interaction_energy_kcal_per_mol": -0.9}
{"distance_angstrom": 4.92, "interaction_energy_kcal_per_mol": -0.4}
{"distance_angstrom": 5.92, "interaction_energy_kcal_per_mol": -0.2}
{"distance_angstrom": 7.92, "interaction_energy_kcal_per_mol": -0.1}

C#CC[C@@H]1CO1 and COC=O (methyl formate), O···C

{"distance_angstrom": 2.53, "interaction_energy_kcal_per_mol": -2.8}
{"distance_angstrom": 2.73, "interaction_energy_kcal_per_mol": -5.3}
{"distance_angstrom": 2.93, "interaction_energy_kcal_per_mol": -5.8}
{"distance_angstrom": 3.13, "interaction_energy_kcal_per_mol": -5.5}
{"distance_angstrom": 3.33, "interaction_energy_kcal_per_mol": -4.9}
{"distance_angstrom": 3.63, "interaction_energy_kcal_per_mol": -3.8}
{"distance_angstrom": 3.93, "interaction_energy_kcal_per_mol": -2.8}
{"distance_angstrom": 4.43, "interaction_energy_kcal_per_mol": -1.8}
{"distance_angstrom": 4.93, "interaction_energy_kcal_per_mol": -1.1}
{"distance_angstrom": 5.93, "interaction_energy_kcal_per_mol": -0.5}
{"distance_angstrom": 6.93, "interaction_energy_kcal_per_mol": -0.3}
{"distance_angstrom": 8.93, "interaction_energy_kcal_per_mol": -0.1}